# Computed geometry and vibrations (gas phase, Å, at the energy minimum)

## C#C/C=N/C(=O)CO, C5H5NO2

Harmonic vibrations (cm^-1): 68, 98, 112, 149, 245, 293, 359, 386, 418, 557, 587, 661, 689, 726, 905, 979, 1025, 1052, 1124, 1199, 1255, 1319, 1385, 1465, 1493, 1653, 1760, 2169, 3028, 3062, 3090, 3460, 3750
Zero-point energy: 2.512 eV
Entropy at 298.15 K (vibrations below 60 cm^-1 counted as 60): 380.3 J/(mol K)
Rotational constants (GHz): 8.638, 0.869, 0.807

13
C#C/C=N/C(=O)CO
C 2.201 0.615 1.385
C 0.864 0.238 1.061
H 4.311 1.180 1.994
H -3.039 -0.643 -0.874
C -0.975 0.069 -0.261
H 0.279 -0.240 1.848
H -0.598 -1.436 -1.709
O -2.605 -0.990 -1.663
C -1.270 -0.583 -1.585
C 3.321 0.909 1.720
O -1.842 0.289 0.552
H -1.021 0.140 -2.367
N 0.375 0.452 -0.100

## C#C/C=N\C(=O)COC(C)=O, C7H7NO3

Harmonic vibrations (cm^-1): 35, 49, 69, 81, 93, 112, 175, 247, 291, 312, 343, 423, 530, 538, 597, 655, 662, 670, 693, 723, 861, 869, 950, 992, 1012, 1061, 1071, 1107, 1158, 1273, 1305, 1394, 1408, 1416, 1461, 1482, 1488, 1660, 1799, 1812, 2162, 3068, 3071, 3141, 3145, 3156, 3183, 3458
Zero-point energy: 3.550 eV
Entropy at 298.15 K (vibrations below 60 cm^-1 counted as 60): 453.1 J/(mol K)
Rotational constants (GHz): 1.972, 0.793, 0.652

18
C#C/C=N\C(=O)COC(C)=O
C 1.389 0.014 0.092
C -0.661 0.179 3.099
H -0.898 1.241 3.066
O -0.896 -0.921 0.969
H 1.163 -0.999 -0.242
O -0.087 1.830 -0.461
C 0.693 0.996 -0.832
N 1.140 0.895 -2.165
H 0.818 0.148 -4.020
C -1.689 -1.155 -2.305
H 0.154 0.038 3.804
C 0.466 0.198 -2.996
C -0.718 -0.533 -2.661
H -1.537 -0.382 3.405
O 0.988 0.217 1.431
H 2.462 0.180 0.055
H -2.541 -1.692 -1.967
C -0.247 -0.253 1.729

## C#C/C=N/C(=O)CS, C5H5NOS

Harmonic vibrations (cm^-1): 52, 68, 117, 132, 194, 249, 281, 365, 395, 543, 590, 660, 685, 689, 756, 833, 905, 985, 994, 1050, 1170, 1263, 1274, 1386, 1456, 1652, 1767, 2168, 2707, 3089, 3093, 3162, 3459
Zero-point energy: 2.367 eV
Entropy at 298.15 K (vibrations below 60 cm^-1 counted as 60): 398.3 J/(mol K)
Rotational constants (GHz): 2.876, 0.941, 0.748

13
C#C/C=N/C(=O)CS
C 1.165 1.610 -1.470
S -2.420 -1.171 0.317
C -1.067 -1.265 1.523
H 1.557 3.542 -2.593
C 0.265 -1.003 0.877
C 1.377 2.632 -2.076
H -2.339 0.149 0.120
C 0.943 0.362 -0.814
H -1.072 -2.275 1.921
H -1.239 -0.551 2.325
H 1.284 -0.537 -1.328
O 1.177 -1.794 0.873
N 0.369 0.302 0.325

## C#CCC(=O)/N=C/C#N, C6H4N2O

Harmonic vibrations (cm^-1): 30, 41, 110, 129, 159, 260, 312, 346, 419, 446, 554, 610, 657, 674, 726, 875, 942, 960, 985, 1022, 1170, 1264, 1314, 1386, 1461, 1686, 1788, 2184, 2286, 3062, 3112, 3132, 3462
Zero-point energy: 2.329 eV
Entropy at 298.15 K (vibrations below 60 cm^-1 counted as 60): 401.5 J/(mol K)
Rotational constants (GHz): 2.438, 1.077, 0.797

13
C#CCC(=O)/N=C/C#N
H -0.987 -1.083 3.077
N 0.686 0.703 -0.750
C 1.657 -0.060 -0.459
H 1.616 -1.145 -0.529
C -0.498 0.089 -1.224
H -1.887 1.370 -0.250
C -1.434 -0.233 1.025
O -0.552 -0.471 -2.286
C -1.188 -0.689 2.112
C -1.691 0.298 -0.311
H -2.547 -0.190 -0.771
C 2.904 0.505 -0.004
N 3.923 0.906 0.370

## C#CCC(=O)/N=C\C#N, C6H4N2O

Harmonic vibrations (cm^-1): 37, 53, 103, 131, 201, 272, 312, 354, 449, 455, 570, 654, 672, 691, 738, 789, 933, 950, 979, 989, 1164, 1253, 1313, 1402, 1458, 1689, 1791, 2185, 2275, 3058, 3129, 3170, 3462
Zero-point energy: 2.336 eV
Entropy at 298.15 K (vibrations below 60 cm^-1 counted as 60): 396.5 J/(mol K)
Rotational constants (GHz): 1.966, 1.625, 1.151

13
C#CCC(=O)/N=C\C#N
H 0.730 3.117 -0.654
N 0.730 -1.337 0.056
H 2.317 -1.039 1.289
C 1.266 -0.855 1.099
O -1.492 -1.811 0.331
H -2.007 -0.042 -1.381
C -0.277 1.134 -1.084
H -0.566 -0.586 -2.250
C -0.927 -0.152 -1.316
N 0.038 0.593 2.883
C 0.569 -0.056 2.085
C -0.646 -1.150 -0.207
C 0.265 2.183 -0.852

## C#CCC(=O)/N=C\C(C)(C)C, C9H13NO

Harmonic vibrations (cm^-1): 44, 51, 78, 121, 143, 190, 231, 248, 281, 316, 319, 343, 349, 372, 397, 469, 474, 547, 643, 650, 660, 718, 764, 800, 915, 951, 955, 961, 964, 969, 991, 1056, 1065, 1197, 1243, 1246, 1248, 1308, 1312, 1398, 1405, 1420, 1442, 1454, 1487, 1493, 1498, 1514, 1514, 1530, 1747, 1767, 2180, 3030, 3031, 3039, 3057, 3071, 3107, 3108, 3111, 3118, 3119, 3119, 3140, 3462
Zero-point energy: 5.453 eV
Entropy at 298.15 K (vibrations below 60 cm^-1 counted as 60): 458.0 J/(mol K)
Rotational constants (GHz): 1.496, 0.906, 0.687

24
C#CCC(=O)/N=C\C(C)(C)C
H -2.014 3.276 -0.357
C 0.834 1.715 -2.180
C -0.127 -0.827 0.821
C 0.402 -2.093 1.504
H -0.403 -2.821 1.597
N 1.639 0.747 -0.078
C 1.536 0.575 -1.446
C -1.203 2.825 -0.871
C -0.629 -1.161 -0.577
H 1.207 -2.540 0.921
C -0.277 2.329 -1.462
H 1.598 2.469 -2.382
H 0.779 -1.876 2.504
H 1.298 0.461 1.865
C -1.268 -0.238 1.657
O 2.110 -0.298 -2.056
H -1.663 0.664 1.190
H -1.474 -1.845 -0.495
H 0.507 1.318 -3.139
H 0.140 -1.639 -1.179
H -0.934 0.011 2.664
C 0.998 0.181 0.854
H -2.075 -0.966 1.739
H -0.981 -0.268 -1.095